Calculated conformers (isolated molecules, atoms numbered as in the SMILES, hydrogens last, machine-learned potential, ±0.1 kcal/mol)

**CC(C)(C)CC(=O)N=[N+]=[N-]**

conformer	shape	relative energy (kcal/mol)
1	C1-C2-C5-C6 56°; C2-C5-C6-O7 77°; C5-C6-N8-N9 179°	0.00
2	C1-C2-C5-C6 61°; C2-C5-C6-O7 -1°; C5-C6-N8-N9 180°	0.17

**C=C[C@@H](OC)OC/C=C\C=O**

conformer	shape	relative energy (kcal/mol)
1	C1-C2-C3-O4 5°; C2-C3-O4-C5 -171°; C2-C3-O6-C7 -62°; C3-O6-C7-C8 -180°; O6-C7-C8-C9 -178°	0.00
2	C1-C2-C3-O4 4°; C2-C3-O4-C5 -172°; C2-C3-O6-C7 -61°; C3-O6-C7-C8 -172°; O6-C7-C8-C9 -179°	0.01
3	C1-C2-C3-O4 7°; C2-C3-O4-C5 -171°; C2-C3-O6-C7 -62°; C3-O6-C7-C8 -175°; O6-C7-C8-C9 -1°	0.39
4	C1-C2-C3-O4 -135°; C2-C3-O4-C5 61°; C2-C3-O6-C7 168°; C3-O6-C7-C8 175°; O6-C7-C8-C9 -9°	0.64

**CP(C)c1cc(F)nc(F)n1**

conformer	shape	relative energy (kcal/mol)
1	C1-P2-C4-C5 130°	0.00
2	C1-P2-C4-C5 51°	3.19

18
CP(C)c1cc(F)nc(F)n1 conformer 1, 0.00 kcal/mol
C 1.01 2.03 0.75
P 1.54 0.30 0.41
C 1.14 -0.45 2.04
C 0.04 -0.26 -0.50
C 0.16 -0.89 -1.72
C -1.03 -1.27 -2.33
F -0.99 -1.88 -3.50
N -2.22 -1.07 -1.82
C -2.20 -0.46 -0.64
F -3.39 -0.26 -0.11
N -1.18 -0.04 0.06
H 0.00 2.05 1.16
H 1.05 2.61 -0.17
H 1.71 2.47 1.46
H 0.12 -0.21 2.34
H 1.84 -0.06 2.78
H 1.26 -1.53 1.99
H 1.12 -1.07 -2.19

18
CP(C)c1cc(F)nc(F)n1 conformer 2, 3.19 kcal/mol
C 1.48 -0.58 1.73
P 1.50 0.66 0.37
C 0.51 1.98 1.17
C 0.18 -0.08 -0.70
C -1.08 -0.44 -0.23
C -1.94 -0.98 -1.18
F -3.15 -1.34 -0.81
N -1.63 -1.17 -2.44
C -0.41 -0.79 -2.75
F -0.08 -0.97 -4.01
N 0.52 -0.26 -1.99
H 2.14 -0.22 2.52
H 1.88 -1.53 1.37
H 0.49 -0.75 2.15
H 1.13 2.45 1.94
H -0.41 1.61 1.64
H 0.25 2.74 0.43
H -1.39 -0.31 0.79